# Computed electron affinities of radicals (isolated molecules, 298.15 K, machine-learned potential, ±0.5 kcal/mol)

radical: anion, electron affinity (kcal/mol)
COC(=O)c1ccnc([S])n1: COC(=O)c1ccnc([S-])n1, 68.0
COC(=O)c1nccc([CH]C#N)n1: COC(=O)c1nccc([CH-]C#N)n1, 69.0
COC(=O)c1nccc([NH])n1: COC(=O)c1nccc([NH-])n1, 67.5
[CH2]C(=O)Oc1ccnc(C(=O)OC)n1: [CH2-]C(=O)Oc1ccnc(C(=O)OC)n1, 63.5
[CH2]S(=O)(=O)c1ccnc(C(=O)OC)n1: [CH2-]S(=O)(=O)c1ccnc(C(=O)OC)n1, 63.7
COC(=O)c1nccc([S])n1: COC(=O)c1nccc([S-])n1, 76.4